## Reaction enthalpies from bond strengths, computed (isolated molecules, 298.15 K, bond dissociation enthalpies in kcal/mol, ±0.5 kcal/mol)

C#CC1(S)CC(F)CO1 + hydrogen ([H][H]) → hydrogen sulfide (S) + C#CC1CC(F)CO1
Broken: S-C in C#CC1(S)CC(F)CO1 58.0, H-H in hydrogen ([H][H]) 104.1
Formed: S-H in hydrogen sulfide (S) 90.9, C-H in C#CC1CC(F)CO1 82.9
ΔH = 162.1 - 173.8 = -11.7 kcal/mol

OC(CF)CCl + methane (C) → chloroethane (CCCl) + OCCF
Broken: C-C in OC(CF)CCl 85.3, C-H in methane (C) 104.7
Formed: C-C in chloroethane (CCCl) 89.2, C-H in OCCF 95.4
ΔH = 190.0 - 184.6 = 5.4 kcal/mol

C#CNC(=S)NN + hydrogen fluoride (F) → NF + C#CNC(N)=S
Broken: N-N in C#CNC(=S)NN 64.2, F-H in hydrogen fluoride (F) 136.3
Formed: N-F in NF 69.7, N-H in C#CNC(N)=S 99.4
ΔH = 200.5 - 169.1 = 31.4 kcal/mol